Computed enthalpies of isomers (isolated molecules, 298.15 K)

**C3H7NO2 (±0.16 kcal/mol)**

isomer: relative enthalpy (kcal/mol)
COC/C=N/O: 0.3
COC/C=N\O: 0.0

**C7H14N2O (±0.2 kcal/mol)**

C=C(C)/C(CN(C)C)=N\O: 2.3
C=C(C)/C(CN(C)C)=N/O: 0.0

**C7H6ClNO2 (±0.2 kcal/mol)**

CC#C[C@@H]1C(=O)NC(=O)[C@@H]1Cl: 1.1
CC#C[C@@H]1C(=O)NC(=O)[C@H]1Cl: 0.0

**C17H28N6 (±0.3 kcal/mol)**

c1cc(/N=N/[C@@H]2CCCC[C@H]3CCNC[C@]34CCCN[C@@H]24)n[nH]1: 5.7
c1cc(/N=N/[C@@H]2CCCC[C@@H]3CCNC[C@]34CCCN[C@H]24)n[nH]1: 2.9
c1cc(/N=N/[C@@H]2CCCC[C@H]3CCNC[C@@]34CCCN[C@@H]24)n[nH]1: 0.6
c1cc(/N=N/[C@@H]2CCCC[C@@H]3CCNC[C@@]34CCCN[C@@H]24)n[nH]1: 0.0